# Torsional profiles of CCC(=O)Br, computed (isolated molecules, the rest relaxed at each angle, atoms numbered as in the SMILES, hydrogens last, from a machine-learned potential, ±0.4 kJ/mol)

C1-C2-C3-O4 angle (degrees): torsional energy (kJ/mol)
- 0: 0.0
- 60: 7.2
- 120: 3.4
- 180: 10.1
- 240: 3.4
- 300: 7.2